Computed isomers (gas phase, 298.15 K)

C5H10BrNO (±0.18 kcal/mol)

isomer: ΔH relative to the lowest isomer listed (kcal/mol)
N[C@H]1CCC[C@H](Br)O1: 0.0
N[C@H]1CCC[C@@H](Br)O1: 2.9

C16H16N2S (±0.8 kcal/mol)

c1ccc2[nH]c(C[C@H]3CCc4scnc4C3)cc2c1: 0.0
CSC(C)(C)c1cc2ccccc2c2cnncc12: 24.7
C(#CN1CCCC1)[C@H]1CCc2c1cnc1cscc21: 66.8

C4H7FO2 (±0.3 kcal/mol)

CC1(F)OCCO1: 0.0
O=C(CF)CCO: 9.5
O=CC[C@H](O)CF: 10.3
COCC(=O)CF: 24.3
OCC[C@H]1O[C@@H]1F: 29.9
COO/C=C/CF: 86.6